Calculated bond dissociation enthalpy by substituent (gas phase, 298.15 K, ±0.02 eV):

substituent: molecule; product; bond dissociation enthalpy (eV)
hydroxymethyl: CC(C)CNC(=O)NCCO; CC(C)CN[C]=O + [NH]CCO; 4.039
methylsulfonyl: CC(C)CNC(=O)NCS(C)(=O)=O; CC(C)CN[C]=O + CS(=O)(=O)C[NH]; 4.182
benzyl: CC(C)CNC(=O)NCCc1ccccc1; CC(C)CN[C]=O + [NH]CCc1ccccc1; 4.150
fluoro: CC(C)CNC(=O)NCF; CC(C)CN[C]=O + [NH]CF; 4.064
trifluoromethyl: CC(C)CNC(=O)NCC(F)(F)F; CC(C)CN[C]=O + [NH]CC(F)(F)F; 4.112
amino: CC(C)CNC(=O)NCN; CC(C)CN[C]=O + [NH]CN; 4.060
tert-butyl: CC(C)CNC(=O)NCC(C)(C)C; CC(C)CN[C]=O + CC(C)(C)C[NH]; 4.051
cyano: CC(C)CNC(=O)NCC#N; CC(C)CN[C]=O + N#CC[NH]; 4.082
methyl: CCNC(=O)NCC(C)C; CC[NH] + CC(C)CN[C]=O; 4.029
methylthio: CSCNC(=O)NCC(C)C; CSC[NH] + CC(C)CN[C]=O; 4.096
nitro: CC(C)CNC(=O)NC[N+](=O)[O-]; CC(C)CN[C]=O + [NH]C[N+](=O)[O-]; 4.119
aminomethyl: CC(C)CNC(=O)NCCN; CC(C)CN[C]=O + [NH]CCN; 4.081

tert-butyl: CC(=O)OC(=O)CC(C)(C)C; [CH3] + CC(C)(C)CC(=O)O[C]=O; 3.935
allyl: C=CCCC(=O)OC(C)=O; C=CCCC(=O)O[C]=O + [CH3]; 3.940
4-aminophenyl: CC(=O)OC(=O)Cc1ccc(N)cc1; [CH3] + Nc1ccc(CC(=O)O[C]=O)cc1; 3.994
4-methylphenyl: CC(=O)OC(=O)Cc1ccc(C)cc1; [CH3] + Cc1ccc(CC(=O)O[C]=O)cc1; 3.995
fluoromethyl: CC(=O)OC(=O)CCF; [CH3] + O=[C]OC(=O)CCF; 3.955
silyl: CC(=O)OC(=O)C[SiH3]; [CH3] + O=[C]OC(=O)C[SiH3]; 3.990
propargyl: C#CCCC(=O)OC(C)=O; C#CCCC(=O)O[C]=O + [CH3]; 3.930
trimethylsilyl: CC(=O)OC(=O)C[Si](C)(C)C; [CH3] + C[Si](C)(C)CC(=O)O[C]=O; 3.908
phenyl: CC(=O)OC(=O)Cc1ccccc1; [CH3] + O=[C]OC(=O)Cc1ccccc1; 3.997
carboxymethyl: CC(=O)OC(=O)CCC(=O)O; [CH3] + O=[C]OC(=O)CCC(=O)O; 3.974
difluoromethyl: CC(=O)OC(=O)CC(F)F; [CH3] + O=[C]OC(=O)CC(F)F; 3.975
trifluoromethoxy: CC(=O)OC(=O)COC(F)(F)F; [CH3] + O=[C]OC(=O)COC(F)(F)F; 4.044